## Computed bond strengths (gas phase, 298.15 K, some bonds left out, machine-learned potential, ±1.9 kJ/mol)

### CSC(C)CN

bond	radicals formed	bond dissociation enthalpy (kJ/mol)
C-S	C[S] + C[CH]CN	305.3
C-S	[CH3] + CC([S])CN	307.0
C-C	C[CH]SC + [CH2]N	316.6
C-C	CS[CH]CN + [CH3]	347.1
C-N	[CH2]C(C)SC + [NH2]	356.6
C-H	CSC(C)[CH]N + [H]	378.8
C-H	CS[C](C)CN + [H]	388.5
C-H	[CH2]SC(C)CN + [H]	391.4
N-H	CSC(C)C[NH] + [H]	419.5
C-H	[CH2]C(CN)SC + [H]	421.8

### CC(=O)NC=[O+][O-]

bond	radicals formed	bond dissociation enthalpy (kJ/mol)
C-N	C[C]=O + [NH]C=[O+][O-]	275.3
N-H	CC(=O)[N]C=[O+][O-] + [H]	347.4
C-C	[CH3] + O=[C]NC=[O+][O-]	388.0
C-H	[CH2]C(=O)NC=[O+][O-] + [H]	408.5
C-H	CC(=O)N[C]=[O+][O-] + [H]	443.6

### C#CCC#CCCO

bond	radicals formed	bond dissociation enthalpy (kJ/mol)
C-C	C#CCC#C[CH2] + [CH2]O	322.1
C-H	C#C[CH]C#CCCO + [H]	337.9
C-H	C#CCC#C[CH]CO + [H]	379.9
C-H	C#CCC#CC[CH]O + [H]	400.6
C-O	C#CCC#CC[CH2] + [OH]	403.4
O-H	C#CCC#CCC[O] + [H]	444.0
C-C	C#C[CH2] + [C]#CCCO	462.5
C-C	[C]#C + [CH2]C#CCCO	465.1
C-C	[C]#CCC#C + [CH2]CO	530.0
C-H	[C]#CCC#CCCO + [H]	559.2

### C=C(C)c1ccccc1

bond	radicals formed	bond dissociation enthalpy (kJ/mol)
C-H	[CH2]C(=C)c1ccccc1 + [H]	367.4
C-C	C=[C]c1ccccc1 + [CH3]	389.4
C-H	[CH]=C(C)c1ccccc1 + [H]	465.2
C-H	C=C(C)c1[c]cccc1 + [H]	465.5
C-C	C=[C]C + [c]1ccccc1	468.9
C-H	C=C(C)c1c[c]ccc1 + [H]	468.9
C-H	C=C(C)c1cc[c]cc1 + [H]	471.0

### O=C1CCC(C(F)(F)F)O1

bond	radicals formed	bond dissociation enthalpy (kJ/mol)
C-H	O=C1[CH]CC(C(F)(F)F)O1 + [H]	399.3
C-C	O=C1CC[CH]O1 + F[C](F)F	399.6
C-H	O=C1CC[C](C(F)(F)F)O1 + [H]	410.9
C-H	O=C1C[CH]C(C(F)(F)F)O1 + [H]	416.4
C-F	O=C1CCC([C](F)F)O1 + [F]	531.8

### CC(C)(C)CN=C=S

bond	radicals formed	bond dissociation enthalpy (kJ/mol)
C-N	[CH2]C(C)(C)C + [N]=C=S	318.2
C-C	C[C](C)C + [CH2]N=C=S	332.4
C-C	[CH3] + C[C](C)CN=C=S	374.5
C-H	CC(C)(C)[CH]N=C=S + [H]	375.5
C-H	[CH2]C(C)(C)CN=C=S + [H]	429.9